## Computed conformers (gas phase, atoms numbered as in the SMILES, hydrogens last, ±0.4 kJ/mol)

### OC[C@@H]1CCC[C@H](Br)O1

conformer: shape, relative energy (kJ/mol)
1: H10-O1-C2-C3 -53°; O1-C2-C3-C4 -179°; C2 on C3 equatorial; Br8 on C7 equatorial, 0.0
2: H10-O1-C2-C3 -66°; O1-C2-C3-C4 177°; C2 on C3 axial; Br8 on C7 axial, 0.4
3: H10-O1-C2-C3 75°; O1-C2-C3-C4 40°; C2 on C3 axial; Br8 on C7 axial, 5.0
4: H10-O1-C2-C3 177°; O1-C2-C3-C4 -72°; C2 on C3 axial; Br8 on C7 axial, 7.5
5: H10-O1-C2-C3 -178°; O1-C2-C3-C4 -62°; C2 on C3 equatorial; Br8 on C7 equatorial, 9.7

### OC[C@@H]1CCC[C@@H](CO)O1

1: H11-O1-C2-C3 -37°; O1-C2-C3-C4 177°; C6-C7-C8-O9 62°; C7-C8-O9-H24 53°; C2 on C3 axial; C8 on C7 equatorial; hydrogen bond O1-H···O10 2.21 Å, 0.0
2: H11-O1-C2-C3 -177°; O1-C2-C3-C4 -63°; C6-C7-C8-O9 180°; C7-C8-O9-H24 -50°; C2 on C3 axial; C8 on C7 equatorial, 7.0
3: H11-O1-C2-C3 -69°; O1-C2-C3-C4 -64°; C6-C7-C8-O9 180°; C7-C8-O9-H24 -50°; C2 on C3 axial; C8 on C7 equatorial, 7.2
4: H11-O1-C2-C3 -173°; O1-C2-C3-C4 -176°; C6-C7-C8-O9 -179°; C7-C8-O9-H24 -44°; C2 on C3 axial; C8 on C7 equatorial; hydrogen bond O9-H···O10 2.23 Å, 9.9
5: H11-O1-C2-C3 77°; O1-C2-C3-C4 -66°; C6-C7-C8-O9 62°; C7-C8-O9-H24 53°; C2 on C3 axial; C8 on C7 equatorial, 11.2

### OC[C@@H]1CCC[C@H](CO)O1

1: H11-O1-C2-C3 53°; O1-C2-C3-C4 60°; C6-C7-C8-O9 179°; C7-C8-O9-H24 49°; C2 on C3 equatorial; C8 on C7 equatorial, 0.0
2: H11-O1-C2-C3 55°; O1-C2-C3-C4 60°; C6-C7-C8-O9 -60°; C7-C8-O9-H24 -55°; C2 on C3 equatorial; C8 on C7 equatorial, 4.1
3: H11-O1-C2-C3 -50°; O1-C2-C3-C4 -180°; C6-C7-C8-O9 63°; C7-C8-O9-H24 179°; C2 on C3 equatorial; C8 on C7 equatorial, 7.2
4: H11-O1-C2-C3 -51°; O1-C2-C3-C4 -179°; C6-C7-C8-O9 63°; C7-C8-O9-H24 73°; C2 on C3 equatorial; C8 on C7 equatorial, 7.8
5: H11-O1-C2-C3 170°; O1-C2-C3-C4 52°; C6-C7-C8-O9 -62°; C7-C8-O9-H24 -50°; C2 on C3 equatorial; C8 on C7 equatorial, 12.4

### OC[C@@H]1CCC[C@H](Cc2ccccc2)O1

1: H16-O1-C2-C3 -46°; O1-C2-C3-C4 179°; C6-C7-C8-C9 177°; C7-C8-C9-C10 87°; C2 on C3 equatorial; C8 on C7 equatorial; hydrogen bond O1-H···O15 2.23 Å, 0.0
2: H16-O1-C2-C3 -49°; O1-C2-C3-C4 179°; C6-C7-C8-C9 66°; C7-C8-C9-C10 -102°; C2 on C3 equatorial; C8 on C7 equatorial; hydrogen bond O1-H···O15 2.26 Å, 1.7
3: H16-O1-C2-C3 -47°; O1-C2-C3-C4 179°; C6-C7-C8-C9 -52°; C7-C8-C9-C10 105°; C2 on C3 equatorial; C8 on C7 equatorial; hydrogen bond O1-H···O15 2.25 Å, 3.9
4: H16-O1-C2-C3 52°; O1-C2-C3-C4 62°; C6-C7-C8-C9 174°; C7-C8-C9-C10 -90°; C2 on C3 equatorial; C8 on C7 equatorial, 4.9
5: H16-O1-C2-C3 -51°; O1-C2-C3-C4 180°; C6-C7-C8-C9 179°; C7-C8-C9-C10 166°; C2 on C3 equatorial; C8 on C7 equatorial, 6.0

### OC[C@@H]1CCC[C@H](Cl)O1

1: H10-O1-C2-C3 -53°; O1-C2-C3-C4 -179°; C2 on C3 equatorial; Cl8 on C7 equatorial, 0.0
2: H10-O1-C2-C3 -62°; O1-C2-C3-C4 176°; C2 on C3 axial; Cl8 on C7 axial, 2.6
3: H10-O1-C2-C3 72°; O1-C2-C3-C4 42°; C2 on C3 axial; Cl8 on C7 axial, 7.1
4: H10-O1-C2-C3 -177°; O1-C2-C3-C4 -62°; C2 on C3 equatorial; Cl8 on C7 equatorial, 9.7
5: H10-O1-C2-C3 -74°; O1-C2-C3-C4 -69°; C2 on C3 axial; Cl8 on C7 axial, 10.2

### OC[C@@H]1CCC[C@@H](c2ccccc2)O1

1: H15-O1-C2-C3 -35°; O1-C2-C3-C4 176°; C6-C7-C8-C9 88°; C2 on C3 axial; C8 on C7 equatorial; hydrogen bond O1-H···O14 2.18 Å, 0.0
2: H15-O1-C2-C3 -69°; O1-C2-C3-C4 -64°; C6-C7-C8-C9 -93°; C2 on C3 axial; C8 on C7 equatorial, 10.2
3: H15-O1-C2-C3 -46°; O1-C2-C3-C4 -180°; C6-C7-C8-C9 90°; hydrogen bond O1-H···O14 2.27 Å, 12.4
4: H15-O1-C2-C3 176°; O1-C2-C3-C4 52°; C6-C7-C8-C9 83°; C2 on C3 axial; C8 on C7 equatorial, 13.2